## Isomers of C15H20N2OS (calculated, gas phase, 298.15 K, ±1.2 kJ/mol)

{"isomer": "N[C@@H]1C[C@]2(CC(=O)c3ccccc3)SCCC[C@H]2N1", "enthalpy_above_the_lowest_of_these_kj_per_mol": 12.0}
{"isomer": "N[C@@H]1C[C@@]2(CC(=O)c3ccccc3)SCCC[C@@H]2N1", "enthalpy_above_the_lowest_of_these_kj_per_mol": 11.3}
{"isomer": "N[C@@H]1C[C@]2(CC(=O)c3ccccc3)SCCC[C@@H]2N1", "enthalpy_above_the_lowest_of_these_kj_per_mol": 1.3}
{"isomer": "N[C@@H]1C[C@@]2(CC(=O)c3ccccc3)SCCC[C@H]2N1", "enthalpy_above_the_lowest_of_these_kj_per_mol": 0.0}